Computed positions (Å), relaxed molecules. Atoms in the order of the SMILES, hydrogens last

N/C=C/c1ccc(F)cc1:

atom x y z
N1 -2.450 1.459 -2.306
C2 -1.507 1.193 -1.321
C3 -0.866 0.027 -1.155
C4 0.041 -0.276 -0.046
C5 0.962 -1.320 -0.178
C6 1.858 -1.636 0.835
C7 1.827 -0.891 1.998
F8 2.690 -1.185 2.987
C9 0.925 0.142 2.181
C10 0.031 0.437 1.160
H11 -2.452 0.810 -3.076
H12 -2.474 2.413 -2.623
H13 -1.355 2.010 -0.627
H14 -1.006 -0.756 -1.892
H15 0.981 -1.891 -1.097
H16 2.572 -2.440 0.730
H17 0.917 0.686 3.113
H18 -0.697 1.220 1.317

C=C(/C=C\O)B(O)O:

atom x y z
C1 -0.404 -1.095 1.098
C2 -0.096 -0.336 0.027
C3 -0.948 0.764 -0.444
C4 -1.575 1.652 0.340
O5 -1.556 1.690 1.696
B6 1.213 -0.657 -0.773
O7 2.053 -1.618 -0.287
O8 1.433 0.037 -1.928
H9 -1.338 -0.988 1.637
H10 0.265 -1.880 1.423
H11 -1.005 0.941 -1.509
H12 -2.148 2.469 -0.071
H13 -0.961 0.997 2.006
H14 2.836 -1.782 -0.813
H15 2.232 -0.195 -2.401